## Conformers (computed, gas phase, atoms numbered as in the SMILES, hydrogens last, from a machine-learned potential, ±0.4 kJ/mol)

### CC(=O)[C@H](c1ccccc1)P(C)C

| conformer | shape | ΔE (kJ/mol) |
| --- | --- | --- |
| 1 | C1-C2-C4-C5 -137°; C2-C4-C5-C6 139°; C2-C4-P11-C12 -178° | 0.00 |
| 2 | C1-C2-C4-C5 48°; C2-C4-C5-C6 -80°; C2-C4-P11-C12 -64° | 0.75 |
| 3 | C1-C2-C4-C5 -89°; C2-C4-C5-C6 138°; C2-C4-P11-C12 82° | 1.86 |

### N/C=C/OCCF

| conformer | shape | ΔE (kJ/mol) |
| --- | --- | --- |
| 1 | H8-N1-C2-C3 9°; C2-C3-O4-C5 4°; C3-O4-C5-C6 177°; O4-C5-C6-F7 -72° | 0.00 |
| 2 | H8-N1-C2-C3 15°; C2-C3-O4-C5 -130°; C3-O4-C5-C6 -170°; O4-C5-C6-F7 72° | 3.95 |
| 3 | H8-N1-C2-C3 16°; C2-C3-O4-C5 -126°; C3-O4-C5-C6 72°; O4-C5-C6-F7 67° | 4.14 |
| 4 | H8-N1-C2-C3 138°; C2-C3-O4-C5 140°; C3-O4-C5-C6 88°; O4-C5-C6-F7 -72° | 4.37 |
| 5 | H8-N1-C2-C3 -129°; C2-C3-O4-C5 -3°; C3-O4-C5-C6 -78°; O4-C5-C6-F7 -70° | 6.13 |

### N/C=C\OCCF

| conformer | shape | ΔE (kJ/mol) |
| --- | --- | --- |
| 1 | H8-N1-C2-C3 -147°; C2-C3-O4-C5 125°; C3-O4-C5-C6 -72°; O4-C5-C6-F7 -64° | 0.00 |
| 2 | H8-N1-C2-C3 145°; C2-C3-O4-C5 139°; C3-O4-C5-C6 177°; O4-C5-C6-F7 70° | 2.16 |
| 3 | H8-N1-C2-C3 18°; C2-C3-O4-C5 155°; C3-O4-C5-C6 84°; O4-C5-C6-F7 -73° | 3.44 |
| 4 | H8-N1-C2-C3 -20°; C2-C3-O4-C5 -142°; C3-O4-C5-C6 78°; O4-C5-C6-F7 -178° | 3.65 |
| 5 | H8-N1-C2-C3 144°; C2-C3-O4-C5 -154°; C3-O4-C5-C6 77°; O4-C5-C6-F7 -179° | 4.26 |

### NCC[C@H](Cl)CCl

| conformer | shape | ΔE (kJ/mol) |
| --- | --- | --- |
| 1 | H8-N1-C2-C3 171°; N1-C2-C3-C4 -60°; C2-C3-C4-Cl5 -68°; C3-C4-C6-Cl7 -67° | 0.00 |
| 2 | H8-N1-C2-C3 178°; N1-C2-C3-C4 68°; C2-C3-C4-Cl5 60°; C3-C4-C6-Cl7 -62° | 3.78 |
| 3 | H8-N1-C2-C3 167°; N1-C2-C3-C4 -63°; C2-C3-C4-Cl5 -70°; C3-C4-C6-Cl7 55° | 4.49 |
| 4 | H8-N1-C2-C3 -174°; N1-C2-C3-C4 -177°; C2-C3-C4-Cl5 -66°; C3-C4-C6-Cl7 -67° | 4.51 |
| 5 | H8-N1-C2-C3 59°; N1-C2-C3-C4 -178°; C2-C3-C4-Cl5 66°; C3-C4-C6-Cl7 -60° | 7.24 |

### CC(=O)O[C@H](Cc1ccc(F)cc1)c1cccs1

| conformer | shape | ΔE (kJ/mol) |
| --- | --- | --- |
| 1 | C1-C2-O4-C5 179°; C2-O4-C5-C6 -82°; O4-C5-C6-C7 176°; C5-C6-C7-C8 94°; O4-C5-C14-C15 -132° | 0.00 |
| 2 | C1-C2-O4-C5 -179°; C2-O4-C5-C6 -82°; O4-C5-C6-C7 176°; C5-C6-C7-C8 93°; O4-C5-C14-C15 -132° | 0.03 |
| 3 | C1-C2-O4-C5 -179°; C2-O4-C5-C6 -151°; O4-C5-C6-C7 63°; C5-C6-C7-C8 82°; O4-C5-C14-C15 -103° | 2.23 |
| 4 | C1-C2-O4-C5 179°; C2-O4-C5-C6 -79°; O4-C5-C6-C7 -57°; C5-C6-C7-C8 93°; O4-C5-C14-C15 22° | 4.69 |

### N#CC/C=C\c1cccc(Cl)c1

| conformer | shape | ΔE (kJ/mol) |
| --- | --- | --- |
| 1 | C2-C3-C4-C5 -103°; C4-C5-C6-C7 44° | 0.00 |
| 2 | C2-C3-C4-C5 -104°; C4-C5-C6-C7 -139° | 1.28 |
| 3 | C2-C3-C4-C5 -138°; C4-C5-C6-C7 -42° | 2.85 |